## Isomers, computed (gas phase, 298.15 K)

### C11H14FNO2S2 (±0.012 eV)

isomer: ΔH relative to the lowest isomer listed (eV)
NS(=O)(=O)[C@]12CCC[C@H]1c1c(csc1F)CC2: 0.000
NS(=O)(=O)[C@]12CCC[C@@H]1c1c(csc1F)CC2: 0.349

### C7H7NO (±0.018 eV)

C=Cc1cccc(O)n1: 0.000
Cc1ccncc1C=O: 0.060
Cc1cnccc1C=O: 0.131
C=Cc1cnccc1O: 0.419
C=Cc1ccncc1O: 0.513

### C15H21N3O (±0.013 eV)

O=C(Nc1cccnc1)[C@H]1CCC[C@H]2CCN[C@H]2C1: 0.000
O=C(Nc1cccnc1)[C@H]1CCC[C@@H]2CCN[C@@H]2C1: 0.002
O=C(Nc1cccnc1)[C@H]1CCC[C@H]2CCN[C@@H]2C1: 0.034
O=C(Nc1cccnc1)[C@H]1CCC[C@@H]2CCN[C@H]2C1: 0.039

### C11H13NO3 (±0.011 eV)

Nc1ccc(CC(=O)[C@H](O)[C@H]2CO2)cc1: 0.000
Nc1ccc(CC(=O)[C@H](O)[C@@H]2CO2)cc1: 0.040

### C6H6F2O3 (±0.009 eV)

O=C/C(O)=C/C(=O)CC(F)F: 0.000
O=C/C(O)=C\C(=O)CC(F)F: 0.187

### C6H10 (±0.007 eV)

C=C[C@H]1C[C@H]1C: 0.000
C=C[C@H]1C[C@@H]1C: 0.000

### C12H21N3O3 (±0.012 eV)

CN[C@H]1CN1C(=O)O[C@]1(C)C[C@H]2[C@H](C)OCN[C@H]21: 0.000
CN[C@H]1CN1C(=O)O[C@]1(C)C[C@@H]2[C@@H](C)OCN[C@H]21: 0.282
CN[C@H]1CN1C(=O)O[C@]1(C)C[C@@H]2[C@H](C)OCN[C@H]21: 0.326
CN[C@H]1CN1C(=O)O[C@]1(C)C[C@@H]2[C@@H]1NCO[C@H]2C: 0.421

### C10H13Cl2F3N2O2 (±0.013 eV)

C#C[C@]1(Cl)C[C@@](NC)(NO)CC[C@@]1(Cl)OC(F)(F)F: 0.000
C#C[C@]1(Cl)C[C@@](NC)(NO)CC[C@]1(Cl)OC(F)(F)F: 0.034
C#C[C@]1(Cl)C[C@](NC)(NO)CC[C@]1(Cl)OC(F)(F)F: 0.050
C#C[C@]1(Cl)C[C@](NC)(NO)CC[C@@]1(Cl)OC(F)(F)F: 0.071